## Computed bond dissociation enthalpy by substituent (isolated molecules, 298.15 K, ±0.02 eV)

substituent: molecule, product, bond dissociation enthalpy (eV)
vinyl: C=Cc1cc(C=O)ccn1, C=Cc1[c]c(C=O)ccn1 + [H], 4.914
ethynyl: C#Cc1cc(C=O)ccn1, C#Cc1[c]c(C=O)ccn1 + [H], 4.965
cyano: N#Cc1cc(C=O)ccn1, N#Cc1[c]c(C=O)ccn1 + [H], 4.994
formyl: O=Cc1ccnc(C=O)c1, O=Cc1[c]c(C=O)ncc1 + [H], 5.021
tert-butyl: CC(C)(C)c1cc(C=O)ccn1, CC(C)(C)c1[c]c(C=O)ccn1 + [H], 4.943